**Conformers, computed (isolated molecules, atoms numbered as in the SMILES, hydrogens last, ±0.1 kcal/mol)**

CCN(C)C(=O)COC(C)=O:

| conformer | shape | ΔE (kcal/mol) |
| --- | --- | --- |
| 1 | C1-C2-N3-C4 -81°; C2-N3-C5-O6 -170°; N3-C5-C7-O8 -170°; C5-C7-O8-C9 71°; C7-O8-C9-C10 -171° | 0.00 |
| 2 | C1-C2-N3-C4 -78°; C2-N3-C5-O6 8°; N3-C5-C7-O8 178°; C5-C7-O8-C9 -73°; C7-O8-C9-C10 170° | 0.16 |
| 3 | C1-C2-N3-C4 -92°; C2-N3-C5-O6 -3°; N3-C5-C7-O8 -176°; C5-C7-O8-C9 73°; C7-O8-C9-C10 -170° | 0.46 |
| 4 | C1-C2-N3-C4 75°; C2-N3-C5-O6 171°; N3-C5-C7-O8 -180°; C5-C7-O8-C9 75°; C7-O8-C9-C10 -169° | 0.60 |
| 5 | C1-C2-N3-C4 89°; C2-N3-C5-O6 4°; N3-C5-C7-O8 58°; C5-C7-O8-C9 -173°; C7-O8-C9-C10 -178° | 1.74 |

CCN(C)C(=O)CS:

| conformer | shape | ΔE (kcal/mol) |
| --- | --- | --- |
| 1 | C1-C2-N3-C4 -78°; C2-N3-C5-O6 6°; N3-C5-C7-S8 82°; C5-C7-S8-H19 58° | 0.00 |
| 2 | C1-C2-N3-C4 63°; C2-N3-C5-O6 168°; N3-C5-C7-S8 83°; C5-C7-S8-H19 56° | 0.18 |
| 3 | C1-C2-N3-C4 79°; C2-N3-C5-O6 -4°; N3-C5-C7-S8 81°; C5-C7-S8-H19 54° | 0.20 |
| 4 | C1-C2-N3-C4 90°; C2-N3-C5-O6 1°; N3-C5-C7-S8 171°; C5-C7-S8-H19 10° | 0.72 |
| 5 | C1-C2-N3-C4 75°; C2-N3-C5-O6 170°; N3-C5-C7-S8 179°; C5-C7-S8-H19 4° | 0.78 |